# Acidities of Cc1ccc(C[SiH2]CN)cc1 (calculated, isolated molecules, 298.15 K, ±0.02 eV)

ion formed: atom | deprotonation enthalpy (eV)
Cc1ccc(C[SiH2]C[NH-])cc1: N | 16.676